Calculated positions (Å) and forces (eV/Å, ±0.009), one bond to hydrogen stretched or pressed. Atoms in the order of the SMILES, hydrogens last

molecule                 bond    relaxed length (Å)  length (Å)  force on H, away from its neighbour (eV/Å)  energy above the relaxed shape (eV)
C[Si](C)(C)C/C(O)=C\CCO  C1–H13  1.091               1.308       -3.921                                      0.523

## C[Si](C)(C)C/C(O)=C\CCO

atom x y z Fx Fy Fz
C1 -1.951 -0.256 1.091 -2.421 0.719 2.221
Si2 -0.315 0.422 1.685 -0.074 0.057 0.178
C3 -0.469 2.249 2.016 0.022 0.017 -0.023
C4 0.228 -0.474 3.231 -0.022 -0.016 -0.011
C5 0.998 0.112 0.360 -0.004 -0.008 -0.014
C6 0.730 0.821 -0.921 0.001 0.022 -0.010
O7 1.180 2.117 -0.859 -0.007 0.001 -0.020
C8 0.101 0.337 -2.002 0.006 0.026 -0.016
C9 -0.403 -1.066 -2.156 -0.006 -0.018 -0.028
C10 0.529 -1.903 -3.025 -0.024 0.007 -0.010
O11 1.818 -2.014 -2.451 0.003 -0.026 -0.011
H12 -1.916 -1.341 0.976 -0.155 0.024 0.127
H13 -2.905 0.023 1.942 2.846 -0.848 -2.560
H14 -2.224 0.174 0.127 -0.174 0.059 0.094
H15 -1.206 2.439 2.798 -0.005 -0.007 0.003
H16 0.484 2.672 2.337 -0.005 -0.003 -0.004
H17 -0.779 2.785 1.118 -0.002 -0.004 0.007
H18 1.191 -0.104 3.584 0.018 0.007 0.001
H19 0.328 -1.546 3.050 0.002 0.007 0.006
H20 -0.495 -0.340 4.038 0.000 0.002 -0.018
H21 1.080 -0.962 0.191 0.003 -0.005 0.004
H22 1.961 0.456 0.747 -0.027 -0.009 0.004
H23 0.950 2.560 -1.681 0.007 -0.009 0.021
H24 -0.024 1.000 -2.855 -0.003 -0.012 0.015
H25 -1.396 -1.058 -2.611 0.005 0.002 0.000
H26 -0.502 -1.550 -1.185 0.000 -0.007 0.017
H27 0.151 -2.920 -3.121 0.001 0.003 0.005
H28 0.589 -1.470 -4.030 0.003 -0.002 0.014
H29 2.108 -1.119 -2.252 0.011 0.023 0.008